**Geometry, calculated (isolated molecules, Å, at the energy minimum)**

20
C8H10ClN
C -2.844 -0.777 0.721
H 1.897 1.633 0.385
C -1.911 0.625 -1.238
H 3.438 -1.529 1.474
C 1.713 0.871 -0.377
C 0.244 0.674 -0.575
H 2.130 1.242 -1.314
N -0.500 -0.023 0.340
H -0.107 -0.553 1.099
H -2.902 -0.441 1.752
C -0.611 1.100 -1.563
H 2.365 -1.215 -0.689
C -1.811 -0.072 -0.059
H -3.813 -0.662 0.247
C 2.976 -0.588 1.214
H -2.818 0.776 -1.798
C 2.394 -0.402 0.029
Cl -2.522 -2.553 0.823
H -0.329 1.688 -2.420
H 3.011 0.206 1.949

Structure: C=CCc1ccc(CCl)[nH]1

20
C8H10FN
C 0.698 -0.431 -0.335
H -1.337 -1.033 -2.239
F -0.394 1.873 3.056
H -0.332 0.026 3.866
C -0.738 -0.135 -2.340
H -0.701 1.870 -2.984
H 1.188 0.720 -2.065
C 1.504 -1.229 0.445
H 2.266 -1.893 0.077
N -0.139 0.252 0.505
C -1.277 0.960 -2.876
H -1.710 0.391 2.803
C 0.128 -0.077 1.811
H 1.581 -1.457 2.674
C 1.149 -0.998 1.801
C -0.633 0.500 2.935
H -2.297 0.971 -3.232
H -0.826 0.918 0.200
C 0.664 -0.205 -1.813
H 1.207 -1.023 -2.288

Structure: C=CCc1ccc(CF)[nH]1

30
C14H15N
C -1.922 -2.284 -2.177
H -2.153 -4.142 -1.129
H 3.424 1.744 0.288
C 2.858 1.242 1.077
C -1.802 1.220 -0.681
C -2.086 -3.067 -1.043
C 3.632 -0.827 -0.098
C -0.655 2.495 1.292
H 3.713 -1.902 -0.170
H -2.106 -0.607 1.294
C 3.028 -0.242 0.936
H 1.050 3.063 2.639
C -2.158 -2.459 0.209
H 4.070 -0.239 -0.894
C -1.910 -0.281 -0.816
H 3.265 1.580 2.031
C 1.417 1.639 1.028
N 0.580 1.131 0.067
H -2.729 1.626 -0.274
H -1.709 -0.290 -2.948
H -1.494 3.058 1.663
H -2.284 -3.063 1.097
C -0.687 1.636 0.221
C 0.676 2.497 1.803
H -1.677 1.657 -1.675
H 0.830 0.390 -0.565
H 2.591 -0.853 1.718
C -1.834 -0.898 -2.061
C -2.067 -1.078 0.320
H -1.860 -2.748 -3.152

Structure: C=CCc1ccc(Cc2ccccc2)[nH]1

17
C7H8FN
C -0.099 -0.115 0.659
F 2.958 1.469 1.108
C 1.485 -0.079 2.292
H -1.924 0.583 -0.212
H -0.387 -1.306 2.457
H -1.707 1.113 -2.534
C -0.894 -0.610 -1.638
C -1.289 -0.306 -0.222
C 1.865 0.732 1.268
C 0.222 -0.622 1.891
C -1.154 0.192 -2.670
H -1.877 -1.127 0.191
H 1.014 1.190 -0.603
H 2.032 -0.261 3.198
H -0.336 -1.526 -1.795
H -0.838 -0.056 -3.672
N 0.928 0.730 0.284

Structure: C=CCc1ccc(F)[nH]1

18
C7H9NO
H -3.344 -0.513 2.132
C -0.266 -0.149 -0.590
C 1.044 0.333 -1.119
N -0.728 0.269 0.644
C -1.220 -0.977 -1.117
H -1.163 -1.458 -2.079
H -3.211 -1.634 -0.283
C 2.154 0.137 -0.129
C 2.846 1.133 0.424
H 2.362 -0.887 0.162
C -1.943 -0.292 0.885
H 2.654 2.163 0.153
H 3.627 0.945 1.146
H 1.254 -0.220 -2.035
C -2.300 -1.072 -0.180
O -2.541 0.005 2.068
H -0.215 0.826 1.303
H 0.989 1.392 -1.386

Structure: C=CCc1ccc(O)[nH]1

28
C13H13NO
C -0.430 0.360 -4.254
H 2.301 1.470 -2.593
H -2.328 -0.088 -3.327
H -1.879 2.693 0.917
C 1.441 -2.909 2.485
C -0.420 0.063 2.301
H -0.764 0.103 -5.249
N -0.764 -0.370 1.043
H 0.595 -0.251 4.113
H 1.560 0.883 -4.880
C 1.398 -1.587 2.648
H -0.467 -1.582 3.671
H 2.215 -0.975 2.283
C -1.451 1.743 1.180
H 0.636 -3.542 2.837
C 0.247 -0.855 3.274
O -1.819 0.451 -0.906
C -1.384 0.646 0.369
H 2.283 -3.391 2.010
H 0.739 1.284 -0.685
C -1.311 0.249 -3.189
C 0.876 0.798 -4.048
C -0.879 0.582 -1.909
C -0.834 1.367 2.412
H -0.555 -1.275 0.659
H -0.718 1.983 3.287
C 1.291 1.126 -2.764
C 0.419 1.021 -1.683

Structure: C=CCc1ccc(Oc2ccccc2)[nH]1